# Enthalpies of isomers, calculated (gas phase, 298.15 K)

## C18H30N4O2 (±4 kJ/mol)

isomer,enthalpy above the lowest of these (kJ/mol)
CC(C)C[C@@H](C)c1nc[nH]c1NC(=O)[C@@H]1CC[C@H]2CCOC[C@@H]2N1,0
COc1ccccc1C(=O)N[C@@H](N)[C@@]1(CCN(C)C)CCCNC1,109

## C6H7F2N (±0.8 kJ/mol)

isomer,enthalpy above the lowest of these (kJ/mol)
C#CC[C@@H]1N[C@H]1C(F)F,0
C#CC[C@@H]1N[C@@H]1C(F)F,9

## C5H10F2NP (±0.8 kJ/mol)

isomer,enthalpy above the lowest of these (kJ/mol)
CP(C)[C@@H]1C[N@@]1C(F)F,0
CP(C)[C@@H]1C[N@]1C(F)F,7

## C13H17O3P (±1.1 kJ/mol)

isomer,enthalpy above the lowest of these (kJ/mol)
COc1ccc(C(=O)/C=C\[C@@H](O)P(C)C)cc1,0
COc1ccc(C(=O)/C=C/[C@@H](O)P(C)C)cc1,3

## C16H18N2O2 (±4 kJ/mol)

isomer,enthalpy above the lowest of these (kJ/mol)
C[C@@H]1CCO[C@H](C(=O)Nc2ccc3cnccc3c2)C1,0
O=C(O[C@@H]1CC[C@H]2CCC[C@H]21)c1ccc2c[nH]nc2c1,50
COC(=O)c1cccc(Cc2ccc(N(C)C)nc2)c1,57
O=C(OC1CCCCCC1)c1cccc2nnccc12,114
COc1c(OCc2ccc(C)nc2)ncc2c1CCC2,125
C[C@@H](CNN)c1cccc(OC(=O)c2ccccc2)c1,130
Cc1ccc(NO)cc1/N=C/c1cccc(CCO)c1,239
C#C[C@@H]1CC[C@](C#CCCO)([C@@H](C)c2cccnn2)O1,511

## C12H16O3 (±1 kJ/mol)

isomer,enthalpy above the lowest of these (kJ/mol)
CC(C)(C)/C(O)=C/C(=O)Cc1ccco1,0
CC(C)(C)/C(O)=C\C(=O)Cc1ccco1,63

## C5H5F3O3 (±2 kJ/mol)

isomer,enthalpy above the lowest of these (kJ/mol)
O=CCOC(=O)CC(F)(F)F,0
CC(=O)OCC(=O)C(F)(F)F,1
O=C(/C=C/C(F)(F)F)OCO,13
O=C(/C=C\O)COC(F)(F)F,24
O=C(CCO)C(=O)C(F)(F)F,75
O=C(COC(F)(F)F)[C@@H]1CO1,143

## C8H17N3OS (±1 kJ/mol)

isomer,enthalpy above the lowest of these (kJ/mol)
CS[C@@H]1CN[C@@H]2C[C@@H](O)N[C@@H](N)[C@@H]21,0
CS[C@@H]1CN[C@@H]2C[C@H](O)N[C@H](N)[C@H]21,3
CS[C@@H]1CN[C@@H]2C[C@H](O)N[C@@H](N)[C@H]21,11
CS[C@@H]1CN[C@H]2C[C@@H](O)N[C@H](N)[C@@H]21,20